**Conformers, calculated (gas phase, atoms numbered as in the SMILES, hydrogens last, ±0.4 kJ/mol)**

**C#Cc1c(S(C)(=O)=O)ccc2cc3nn[nH]c3nc12**

conformer	shape	ΔE (kJ/mol)
1	C3-C4-S5-C6 -66°	0.00
2	C3-C4-S5-C6 180°	20.45

**C#Cc1c(S(C)(=O)=O)coc1NC(=O)CC(C)(C)C**

conformer	shape	ΔE (kJ/mol)
1	C3-C4-S5-C6 66°; O10-C11-N12-C13 117°; C11-N12-C13-O14 -7°; N12-C13-C15-C16 -96°; C13-C15-C16-C17 63°	0.00
2	C3-C4-S5-C6 -67°; O10-C11-N12-C13 -78°; C11-N12-C13-O14 7°; N12-C13-C15-C16 103°; C13-C15-C16-C17 -176°	0.72
3	C3-C4-S5-C6 -65°; O10-C11-N12-C13 -65°; C11-N12-C13-O14 -173°; N12-C13-C15-C16 -101°; C13-C15-C16-C17 -179°	1.66
4	C3-C4-S5-C6 -67°; O10-C11-N12-C13 61°; C11-N12-C13-O14 -12°; N12-C13-C15-C16 -101°; C13-C15-C16-C17 -65°	3.29

**C#Cc1c(SC)c(Cl)cc(NC=O)c1C(F)(F)F**

conformer	shape	ΔE (kJ/mol)
1	C3-C4-S5-C6 -101°; C9-C10-N11-C12 35°; C10-N11-C12-O13 179°; C10-C14-C15-F16 -119°	0.00
2	C3-C4-S5-C6 -73°; C9-C10-N11-C12 -117°; C10-N11-C12-O13 -9°; C10-C14-C15-F16 -115°	9.72
3	C3-C4-S5-C6 90°; C9-C10-N11-C12 128°; C10-N11-C12-O13 -171°; C10-C14-C15-F16 -135°	9.83
4	C3-C4-S5-C6 89°; C9-C10-N11-C12 -129°; C10-N11-C12-O13 171°; C10-C14-C15-F16 -108°	10.06
5	C3-C4-S5-C6 -95°; C9-C10-N11-C12 -117°; C10-N11-C12-O13 -9°; C10-C14-C15-F16 -113°	10.18

**C#Cc1c(SC)c(SC)nc2nc3ncoc3c(NC)c12**

conformer	shape	ΔE (kJ/mol)
1	C3-C4-S5-C6 -92°; C4-C7-S8-C9 -177°; C17-C18-N19-C20 2°	0.00
2	C3-C4-S5-C6 -89°; C4-C7-S8-C9 -177°; C17-C18-N19-C20 120°	22.25
3	C3-C4-S5-C6 -70°; C4-C7-S8-C9 -180°; C17-C18-N19-C20 -121°	23.66

**C#Cc1c(SC)cccc1N(C)c1cccc([N+](=O)[O-])c1**

conformer	shape	ΔE (kJ/mol)
1	C3-C4-S5-C6 179°; C9-C10-N11-C12 -97°; C10-N11-C13-C14 158°; C16-C17-N18-O19 179°	0.00
2	C3-C4-S5-C6 66°; C9-C10-N11-C12 -88°; C10-N11-C13-C14 158°; C16-C17-N18-O19 2°	4.50
3	C3-C4-S5-C6 67°; C9-C10-N11-C12 -93°; C10-N11-C13-C14 -26°; C16-C17-N18-O19 -1°	4.56
4	C3-C4-S5-C6 -68°; C9-C10-N11-C12 -98°; C10-N11-C13-C14 -24°; C16-C17-N18-O19 0°	5.59
5	C3-C4-S5-C6 67°; C9-C10-N11-C12 108°; C10-N11-C13-C14 -31°; C16-C17-N18-O19 0°	5.63

**C#Cc1c([Si](C)(C)C)ccc(CCO/C=N\O)c1Cl**

conformer	shape	ΔE (kJ/mol)
1	C3-C4-Si5-C6 -180°; C10-C11-C12-C13 -97°; C11-C12-C13-O14 62°; C12-C13-O14-C15 -96°; C13-O14-C15-N16 169°	0.00
2	C3-C4-Si5-C6 -179°; C10-C11-C12-C13 -94°; C11-C12-C13-O14 66°; C12-C13-O14-C15 -165°; C13-O14-C15-N16 -176°	3.31
3	C3-C4-Si5-C6 -61°; C10-C11-C12-C13 -94°; C11-C12-C13-O14 65°; C12-C13-O14-C15 -162°; C13-O14-C15-N16 -177°	3.35
4	C3-C4-Si5-C6 180°; C10-C11-C12-C13 -94°; C11-C12-C13-O14 61°; C12-C13-O14-C15 77°; C13-O14-C15-N16 -163°	4.48